Computed geometry (isolated molecules, Å, at the energy minimum)

**N#Cc1ccc(/C=C\CCl)cc1, C10H8ClN**

20
C10H8ClN
N 4.47 2.23 -0.81
C 3.47 1.65 -0.74
C 2.24 0.92 -0.64
C 2.22 -0.45 -0.90
C 1.03 -1.15 -0.82
C -0.16 -0.50 -0.45
C -1.40 -1.29 -0.37
C -2.37 -1.17 0.54
C -2.35 -0.26 1.72
Cl -3.41 1.17 1.45
C -0.13 0.87 -0.21
C 1.06 1.58 -0.30
H 3.14 -0.96 -1.18
H 1.01 -2.21 -1.03
H -1.52 -2.05 -1.13
H -3.24 -1.80 0.45
H -1.36 0.13 1.93
H -2.74 -0.75 2.60
H -1.04 1.40 0.02
H 1.08 2.65 -0.12

Rotational constants (GHz): 1.848, 0.377, 0.322

**CC[C@@H](CCSC)CS(C)(=O)=O, C8H18O2S2**

30
C8H18O2S2
C 2.51 -0.92 1.73
C 1.63 -1.52 0.64
C 0.42 -0.65 0.28
C -0.18 -1.06 -1.07
C 0.57 -0.45 -2.25
S 0.43 1.35 -2.36
C -1.30 1.50 -2.82
C -0.61 -0.72 1.41
S -1.85 0.56 1.44
C -0.92 2.06 1.46
O -2.55 0.44 2.68
O -2.59 0.53 0.21
H 2.88 0.06 1.43
H 3.38 -1.56 1.92
H 1.98 -0.81 2.67
H 1.29 -2.51 0.93
H 2.23 -1.65 -0.26
H 0.77 0.38 0.19
H -1.22 -0.78 -1.12
H -0.14 -2.15 -1.15
H 0.22 -0.88 -3.19
H 1.64 -0.65 -2.18
H -1.96 1.18 -2.02
H -1.48 2.56 -3.03
H -1.50 0.93 -3.73
H -1.20 -1.64 1.37
H -0.15 -0.67 2.40
H -0.23 2.05 2.30
H -1.67 2.85 1.60
H -0.41 2.19 0.51

Rotational constants (GHz): 0.762, 0.564, 0.390

**CS[C@@H]1C[C@@]2(C(C)(C)CP(C)C)CCCC[C@H]2C[C@H](Cl)N1, C17H33ClNPS**

54
C17H33ClNPS
C -2.59 -0.03 3.57
S -3.13 1.32 2.50
C -1.64 1.53 1.47
C -1.23 0.22 0.79
C -0.56 0.33 -0.60
C 0.05 -1.10 -0.95
C -0.95 -2.22 -0.67
C 0.42 -1.20 -2.44
C 1.33 -1.37 -0.12
P 2.08 -3.06 -0.26
C 1.32 -3.91 1.18
C 3.70 -2.65 0.51
C -1.71 0.70 -1.59
C -1.36 1.36 -2.93
C -0.25 2.42 -2.81
C 0.08 2.71 -1.35
C 0.54 1.43 -0.65
C 1.25 1.76 0.68
C 0.51 2.69 1.62
Cl 1.66 3.28 2.88
N -0.58 2.06 2.33
H -1.64 0.22 4.04
H -3.36 -0.13 4.33
H -2.51 -0.96 3.02
H -1.98 2.27 0.73
H -2.13 -0.38 0.66
H -0.59 -0.31 1.49
H -1.13 -2.36 0.40
H -1.91 -2.05 -1.16
H -0.55 -3.16 -1.06
H 1.01 -0.35 -2.78
H -0.48 -1.26 -3.05
H 1.00 -2.10 -2.61
H 2.12 -0.68 -0.44
H 1.15 -1.18 0.94
H 1.90 -4.81 1.40
H 1.33 -3.27 2.07
H 0.30 -4.21 0.97
H 4.25 -3.57 0.70
H 4.29 -2.04 -0.18
H 3.57 -2.11 1.45
H -2.37 1.39 -1.06
H -2.32 -0.19 -1.77
H -1.08 0.62 -3.67
H -2.27 1.83 -3.30
H -0.54 3.34 -3.32
H 0.66 2.06 -3.30
H 0.88 3.46 -1.29
H -0.79 3.15 -0.86
H 1.34 1.05 -1.29
H 1.51 0.87 1.24
H 2.18 2.26 0.43
H 0.20 3.61 1.11
H -0.99 2.73 2.97

Rotational constants (GHz): 0.255, 0.172, 0.161

**CS[C@@H]1C[C@]2(C(C)(C)CP(C)C)CCCC[C@@H]2C[C@@H](Cl)N1, C17H33ClNPS**

54
C17H33ClNPS
C 2.33 0.48 -3.92
S 2.86 0.16 -2.23
C 1.36 -0.65 -1.61
C 1.53 -0.84 -0.09
C 0.28 -0.74 0.83
C 0.06 0.80 1.21
C -1.30 1.13 1.84
C 1.12 1.25 2.22
C 0.17 1.68 -0.05
P -0.12 3.51 0.13
C 0.63 4.00 -1.47
C -1.89 3.65 -0.36
C 0.64 -1.61 2.06
C -0.48 -1.97 3.01
C -1.61 -2.65 2.25
C -2.09 -1.77 1.10
C -0.96 -1.38 0.12
C -0.61 -2.65 -0.68
C -0.13 -2.50 -2.12
Cl -1.41 -1.62 -3.07
N 1.13 -1.87 -2.35
H 3.19 0.87 -4.46
H 1.99 -0.45 -4.38
H 1.53 1.22 -3.94
H 0.52 0.00 -1.84
H 2.28 -0.13 0.28
H 1.99 -1.82 0.04
H -2.12 1.01 1.13
H -1.52 0.55 2.73
H -1.28 2.18 2.15
H 2.13 1.01 1.91
H 0.95 0.81 3.20
H 1.06 2.34 2.33
H 1.18 1.62 -0.47
H -0.52 1.33 -0.82
H 0.42 5.05 -1.66
H 1.71 3.87 -1.43
H 0.23 3.40 -2.30
H -2.10 4.69 -0.58
H -2.10 3.05 -1.26
H -2.55 3.33 0.44
H 1.02 -2.56 1.67
H 1.48 -1.17 2.59
H -0.09 -2.64 3.78
H -0.86 -1.09 3.54
H -2.45 -2.88 2.91
H -1.25 -3.61 1.86
H -2.56 -0.89 1.52
H -2.86 -2.29 0.53
H -1.38 -0.66 -0.58
H -1.50 -3.29 -0.72
H 0.16 -3.24 -0.17
H -0.09 -3.48 -2.58
H 1.89 -2.53 -2.22

Rotational constants (GHz): 0.245, 0.233, 0.166